Bond dissociation enthalpies (computed, gas phase, 298.15 K, some bonds left out, ±2 kJ/mol)

COC(=O)c1c(NO)ccc(C(CO)OC)c1CN:

bond: radicals formed | bond dissociation enthalpy (kJ/mol)
N-O: COC(=O)c1c([NH])ccc(C(CO)OC)c1CN + hydroxyl radical, [OH] | 217.5
O-H: COC(=O)c1c(N[O])ccc(C(CO)OC)c1CN + hydrogen atom, [H] | 301.4
C-C: CO[CH]c1ccc(NO)c(C(=O)OC)c1CN + [CH2]O | 312.6
C-N: [CH2]c1c(C(CO)OC)ccc(NO)c1C(=O)OC + amino radical, [NH2] | 314.1
N-H: COC(=O)c1c([N]O)ccc(C(CO)OC)c1CN + hydrogen atom, [H] | 317.1
C-O: COC(=O)c1c(NO)ccc([CH]CO)c1CN + methoxy radical, C[O] | 336.6
C-O: COC(=O)c1c(NO)ccc(C([O])CO)c1CN + methyl radical, [CH3] | 355.0
C-N: COC(=O)c1[c]ccc(C(CO)OC)c1CN + [NH]O | 357.9
C-H: COC(=O)c1c(NO)ccc(C(CO)OC)c1[CH]N + hydrogen atom, [H] | 360.1
C-C: COC(=O)c1[c]c(C(CO)OC)ccc1NO + [CH2]N | 382.8
C-H: CO[C](CO)c1ccc(NO)c(C(=O)OC)c1CN + hydrogen atom, [H] | 395.7
C-H: COC(=O)c1c(NO)ccc(C([CH]O)OC)c1CN + hydrogen atom, [H] | 399.8
C-H: [CH2]OC(CO)c1ccc(NO)c(C(=O)OC)c1CN + hydrogen atom, [H] | 405.0
C-O: methoxy radical, C[O] + COC(CO)c1ccc(NO)c([C]=O)c1CN | 406.1
C-O: [CH2]C(OC)c1ccc(NO)c(C(=O)OC)c1CN + hydroxyl radical, [OH] | 408.6
C-H: [CH2]OC(=O)c1c(NO)ccc(C(CO)OC)c1CN + hydrogen atom, [H] | 416.3
C-C: COC(=O)c1c(CN)[c]ccc1NO + CO[CH]CO | 419.9
N-H: COC(=O)c1c(NO)ccc(C(CO)OC)c1C[NH] + hydrogen atom, [H] | 427.3
C-C: CO[C]=O + COC(CO)c1ccc(NO)[c]c1CN | 444.3
O-H: COC(=O)c1c(NO)ccc(C(C[O])OC)c1CN + hydrogen atom, [H] | 450.8
C-H: COC(=O)c1c(NO)c[c]c(C(CO)OC)c1CN + hydrogen atom, [H] | 473.1
C-H: COC(=O)c1c(NO)[c]cc(C(CO)OC)c1CN + hydrogen atom, [H] | 477.9

CCSCC(F)(F)F:

C-S: ethyl radical, [CH2]C + FC(F)(F)C[S] | 310.1
C-S: CC[S] + [CH2]C(F)(F)F | 311.2
C-C: methyl radical, [CH3] + [CH2]SCC(F)(F)F | 349.5
C-C: [CH2]SCC + F[C](F)F | 381.6
C-H: C[CH]SCC(F)(F)F + hydrogen atom, [H] | 391.9
C-H: CCS[CH]C(F)(F)F + hydrogen atom, [H] | 392.0
C-H: [CH2]CSCC(F)(F)F + hydrogen atom, [H] | 419.5
C-F: CCSC[C](F)F + fluorine atom, [F] | 527.3

FC(F)(F)C=Cc1ccc(C(F)(F)F)cc1:

C-H: FC(F)(F)C=[C]c1ccc(C(F)(F)F)cc1 + hydrogen atom, [H] | 438.9
C-C: F[C](F)F + [CH]=Cc1ccc(C(F)(F)F)cc1 | 455.4
C-C: FC(F)(F)C=Cc1cc[c]cc1 + F[C](F)F | 460.9
C-F: fluorine atom, [F] + F[C](F)C=Cc1ccc(C(F)(F)F)cc1 | 462.1
C-H: FC(F)(F)C=Cc1[c]cc(C(F)(F)F)cc1 + hydrogen atom, [H] | 471.9
C-H: FC(F)(F)[C]=Cc1ccc(C(F)(F)F)cc1 + hydrogen atom, [H] | 474.9
C-H: FC(F)(F)C=Cc1c[c]c(C(F)(F)F)cc1 + hydrogen atom, [H] | 478.7
C-F: F[C](F)c1ccc(C=CC(F)(F)F)cc1 + fluorine atom, [F] | 488.8
C-C: [CH]=CC(F)(F)F + FC(F)(F)c1cc[c]cc1 | 493.9

C=CCN=CCC=O:

C-N: allyl radical, [CH2]C=C + [N]=CCC=O | 254.5
C-C: [CH2]C=NCC=C + formyl radical, [CH]=O | 299.8
C-H: C=C[CH]N=CCC=O + hydrogen atom, [H] | 325.0
C-C: [CH]=NCC=C + [CH2]C=O | 345.0
C-H: C=CCN=C[CH]C=O + hydrogen atom, [H] | 352.3
C-C: vinyl radical, [CH]=C + [CH2]N=CCC=O | 370.8
C-H: C=CCN=CC[C]=O + hydrogen atom, [H] | 373.7
C-H: C=CCN=[C]CC=O + hydrogen atom, [H] | 405.4
C-H: C=[C]CN=CCC=O + hydrogen atom, [H] | 455.7
C-H: [CH]=CCN=CCC=O + hydrogen atom, [H] | 465.4

CN(C)CC(=N)S(C)=O:

C-S: CN(C)CC(=N)[S]=O + methyl radical, [CH3] | 223.9
C-S: CN(C)C[C]=N + C[S]=O | 228.2
C-N: C[N]C + [CH2]C(=N)S(C)=O | 301.2
C-N: methyl radical, [CH3] + C[N]CC(=N)S(C)=O | 334.2
C-H: CN(C)[CH]C(=N)S(C)=O + hydrogen atom, [H] | 352.5
C-C: [CH2]N(C)C + CS(=O)[C]=N | 356.6
C-H: [CH2]N(C)CC(=N)S(C)=O + hydrogen atom, [H] | 395.0
C-H: [CH2]S(=O)C(=N)CN(C)C + hydrogen atom, [H] | 419.6

CC(C)CCCCC[N+](=O)[O-]:

C-N: [CH2]CCCCC(C)C + O=[N+][O-] | 261.8
C-C: isopropyl radical, C[CH]C + [CH2]CCCC[N+](=O)[O-] | 367.1
C-C: [CH2]C(C)C + [CH2]CCC[N+](=O)[O-] | 372.0
C-C: [CH2]CC(C)C + [CH2]CC[N+](=O)[O-] | 374.5
C-C: [CH2]CCC(C)C + [CH2]C[N+](=O)[O-] | 380.7
C-C: [CH2]CCCC(C)C + [CH2][N+](=O)[O-] | 381.1
C-H: CC(C)CCCC[CH][N+](=O)[O-] + hydrogen atom, [H] | 404.9
C-H: C[C](C)CCCCC[N+](=O)[O-] + hydrogen atom, [H] | 405.7
C-H: CC(C)C[CH]CCC[N+](=O)[O-] + hydrogen atom, [H] | 411.4
C-H: CC(C)[CH]CCCC[N+](=O)[O-] + hydrogen atom, [H] | 413.2
C-H: CC(C)CC[CH]CC[N+](=O)[O-] + hydrogen atom, [H] | 413.9
C-H: CC(C)CCC[CH]C[N+](=O)[O-] + hydrogen atom, [H] | 414.8
C-H: [CH2]C(C)CCCCC[N+](=O)[O-] + hydrogen atom, [H] | 426.0